# Proton affinities of N#Cc1ccno1 (calculated, gas phase, 298.15 K, machine-learned potential, ±0.019 eV)

{"ion_formed": "N#Cc1cc[nH+]o1", "atom": "N", "proton_affinity_ev": 8.163}
{"ion_formed": "[NH+]#Cc1ccno1", "atom": "N", "proton_affinity_ev": 7.725}